Bonds broken and formed (computed, isolated molecules, 298.15 K, bond dissociation enthalpies in kJ/mol, ±2 kJ/mol):

CCCOc1cccc(N)c1 + CCl (chloromethane) → CCCCOc1cccc(N)c1 + Cl (hydrogen chloride); broken C-H in CCCOc1cccc(N)c1 425.2, C-Cl in CCl (chloromethane) 349.7; formed C-C in CCCCOc1cccc(N)c1 374.8, H-Cl in Cl (hydrogen chloride) 431.1; ΔH 774.9 - 805.9 = -31.0 kJ/mol

CC(Cl)c1cccs1 + ClCl (chlorine) → Clc1cccs1 (2-chlorothiophene) + CC(Cl)Cl; broken C-C in CC(Cl)c1cccs1 437.1, Cl-Cl in ClCl (chlorine) 242.0; formed C-Cl in Clc1cccs1 (2-chlorothiophene) 409.4, C-Cl in CC(Cl)Cl 333.1; ΔH 679.1 - 742.5 = -63.4 kJ/mol